Calculated bond lengths and angles (isolated molecules, atoms numbered as in the SMILES, hydrogens last)

**COC(=O)[C@]1(C)CC[C@@H]2NCSC[C@@H]21**

bond,length (Å)
C1-O2,1.432
O2-C3,1.346
C3=O4,1.205
C3-C5,1.516
C5-C6,1.534
C5-C7,1.545
C7-C8,1.542
C8-C9,1.534
C9-N10,1.459
N10-C11,1.440
C11-S12,1.823
S12-C13,1.807
C13-C14,1.527
C14-C5,1.548
C14-C9,1.544
C1-H15,1.087
C1-H16,1.084
C1-H17,1.087
C6-H18,1.091
C6-H19,1.089
C6-H20,1.088
C7-H21,1.087
C7-H22,1.089
C8-H23,1.088
C8-H24,1.089
C9-H25,1.090
N10-H26,1.011
C11-H27,1.089
C11-H28,1.087
C13-H29,1.089
C13-H30,1.093
C14-H31,1.091

angle,value (degrees)
C1-O2-C3,114.5
O2-C3-O4,122.8
O2-C3-C5,111.0
O4-C3-C5,126.3
C3-C5-C6,107.9
C3-C5-C7,111.8
C3-C5-C14,111.3
C6-C5-C7,110.9
C6-C5-C14,110.7
C7-C5-C14,104.1
C5-C7-C8,106.4
C7-C8-C9,105.8
C8-C9-N10,113.5
C8-C9-C14,104.0

**COC(=O)[C@]1(C)CN[C@](N)([Si@@](C)(CS)COC(=O)c2cc[nH]n2)C1**

bond,length (Å)
C1-O2,1.430
O2-C3,1.339
C3=O4,1.211
C3-C5,1.520
C5-C6,1.524
C5-C7,1.549
C7-N8,1.470
N8-C9,1.469
C9-N10,1.477
C9-Si11,1.904
Si11-C12,1.864
Si11-C13,1.882
C13-S14,1.822
Si11-C15,1.899
C15-O16,1.448
O16-C17,1.340
C17=O18,1.207
C17-C19,1.475
C19:C20,1.409
C20:C21,1.377
C21:N22,1.355
N22:N23,1.329
C9-C24,1.543
C24-C5,1.561
N23:C19,1.332
C1-H25,1.084
C1-H26,1.086
C1-H27,1.087
C6-H28,1.088
C6-H29,1.091
C6-H30,1.089
C7-H31,1.086
C7-H32,1.087
N8-H33,1.015
N10-H34,1.014
N10-H35,1.014
C12-H36,1.091
C12-H37,1.091
C12-H38,1.090
C13-H39,1.090
C13-H40,1.092
S14-H41,1.338
C15-H42,1.090
C15-H43,1.090
C20-H44,1.074
C21-H45,1.075
N22-H46,1.009
C24-H47,1.091
C24-H48,1.089

angle,value (degrees)
C1-O2-C3,115.7
O2-C3-O4,122.8
O2-C3-C5,112.3
O4-C3-C5,124.9
C3-C5-C6,109.2
C3-C5-C7,112.3
C3-C5-C24,107.9
C6-C5-C7,112.1
C6-C5-C24,112.2
C7-C5-C24,103.1
C5-C7-N8,107.2
C7-N8-C9,103.7
N8-C9-N10,105.7
N8-C9-Si11,111.5

**COC(=O)[C@]1(C)CN[C@@](N)([Si@](C)(CS)COC(=O)c2cc[nH]n2)C1**

bond,length (Å)
C1-O2,1.431
O2-C3,1.350
C3=O4,1.204
C3-C5,1.513
C5-C6,1.522
C5-C7,1.544
C7-N8,1.462
N8-C9,1.469
C9-N10,1.469
C9-Si11,1.895
Si11-C12,1.862
Si11-C13,1.877
C13-S14,1.822
Si11-C15,1.902
C15-O16,1.453
O16-C17,1.334
C17=O18,1.209
C17-C19,1.474
C19:C20,1.411
C20:C21,1.373
C21:N22,1.355
N22:N23,1.333
C9-C24,1.539
C24-C5,1.559
N23:C19,1.333
C1-H25,1.084
C1-H26,1.087
C1-H27,1.087
C6-H28,1.088
C6-H29,1.090
C6-H30,1.089
C7-H31,1.095
C7-H32,1.089
N8-H33,1.013
N10-H34,1.014
N10-H35,1.013
C12-H36,1.091
C12-H37,1.091
C12-H38,1.090
C13-H39,1.092
C13-H40,1.089
S14-H41,1.338
C15-H42,1.089
C15-H43,1.090
C20-H44,1.074
C21-H45,1.075
N22-H46,1.003
C24-H47,1.091
C24-H48,1.088

angle,value (degrees)
C1-O2-C3,114.5
O2-C3-O4,122.5
O2-C3-C5,111.9
O4-C3-C5,125.7
C3-C5-C6,109.6
C3-C5-C7,111.2
C3-C5-C24,111.2
C6-C5-C7,110.6
C6-C5-C24,110.8
C7-C5-C24,103.2
C5-C7-N8,102.8
C7-N8-C9,105.8
N8-C9-N10,116.7
N8-C9-Si11,113.2

**COC(=O)[C@]1(C)CNC[C@]1(F)[P@@](C)CNN**

bond,length (Å)
C1-O2,1.434
O2-C3,1.343
C3=O4,1.206
C3-C5,1.522
C5-C6,1.523
C5-C7,1.548
C7-N8,1.454
N8-C9,1.456
C9-C10,1.553
C10-F11,1.409
C10-P12,1.865
P12-C13,1.835
P12-C14,1.850
C14-N15,1.460
N15-N16,1.429
C10-C5,1.569
C1-H17,1.084
C1-H18,1.088
C1-H19,1.086
C6-H20,1.086
C6-H21,1.090
C6-H22,1.086
C7-H23,1.092
C7-H24,1.088
N8-H25,1.011
C9-H26,1.091
C9-H27,1.088
C13-H28,1.088
C13-H29,1.089
C13-H30,1.089
C14-H31,1.095
C14-H32,1.091
N15-H33,1.014
N16-H34,1.016
N16-H35,1.010

angle,value (degrees)
C1-O2-C3,114.2
O2-C3-O4,122.7
O2-C3-C5,112.9
O4-C3-C5,124.4
C3-C5-C6,108.5
C3-C5-C7,111.1
C3-C5-C10,110.0
C6-C5-C7,112.1
C6-C5-C10,113.0
C7-C5-C10,102.0
C5-C7-N8,107.5
C7-N8-C9,104.4
N8-C9-C10,108.6
C9-C10-F11,107.3

**COC(=O)[C@]1(C)CNC[C@@]1(F)[P@](C)CNN**

bond,length (Å)
C1-O2,1.433
O2-C3,1.333
C3=O4,1.210
C3-C5,1.518
C5-C6,1.528
C5-C7,1.544
C7-N8,1.459
N8-C9,1.466
C9-C10,1.550
C10-F11,1.413
C10-P12,1.868
P12-C13,1.840
P12-C14,1.849
C14-N15,1.455
N15-N16,1.436
C10-C5,1.551
C1-H17,1.083
C1-H18,1.086
C1-H19,1.087
C6-H20,1.087
C6-H21,1.090
C6-H22,1.089
C7-H23,1.089
C7-H24,1.088
N8-H25,1.010
C9-H26,1.090
C9-H27,1.090
C13-H28,1.089
C13-H29,1.089
C13-H30,1.089
C14-H31,1.091
C14-H32,1.097
N15-H33,1.013
N16-H34,1.011
N16-H35,1.017

angle,value (degrees)
C1-O2-C3,114.7
O2-C3-O4,122.8
O2-C3-C5,113.2
O4-C3-C5,124.1
C3-C5-C6,109.0
C3-C5-C7,114.4
C3-C5-C10,110.7
C6-C5-C7,110.6
C6-C5-C10,111.8
C7-C5-C10,100.2
C5-C7-N8,105.3
C7-N8-C9,105.3
N8-C9-C10,108.4
C9-C10-F11,106.8